Calculated bond dissociation enthalpies (gas phase, 298.15 K, some bonds left out, from a machine-learned potential, ±0.5 kcal/mol)

**CC1C(CO)C1([N+](=O)[O-])C(F)(F)F**

| bond | radicals formed | bond dissociation enthalpy (kcal/mol) |
| --- | --- | --- |
| C-O | [CH2]C1C(C)C1([N+](=O)[O-])C(F)(F)F + [OH] | 92.5 |
| C-H | CC1C([CH]O)C1([N+](=O)[O-])C(F)(F)F + [H] | 94.3 |
| C-C | CC1[CH]C1([N+](=O)[O-])C(F)(F)F + [CH2]O | 95.1 |
| C-C | [CH3] + O=[N+]([O-])C1(C(F)(F)F)[CH]C1CO | 99.3 |
| C-H | [CH2]C1C(CO)C1([N+](=O)[O-])C(F)(F)F + [H] | 99.9 |
| C-C | CC1[C]([N+](=O)[O-])C1CO + F[C](F)F | 100.0 |
| C-H | C[C]1C(CO)C1([N+](=O)[O-])C(F)(F)F + [H] | 105.1 |
| C-H | CC1[C](CO)C1([N+](=O)[O-])C(F)(F)F + [H] | 105.6 |
| O-H | CC1C(C[O])C1([N+](=O)[O-])C(F)(F)F + [H] | 107.3 |
| C-F | CC1C(CO)C1([C](F)F)[N+](=O)[O-] + [F] | 123.7 |

**COCC=CC(=O)CN(C)C**

| bond | radicals formed | bond dissociation enthalpy (kcal/mol) |
| --- | --- | --- |
| C-O | C[O] + [CH2]C=CC(=O)CN(C)C | 66.7 |
| C-N | [CH2]C(=O)C=CCOC + C[N]C | 71.9 |
| C-C | COCC=C[C]=O + [CH2]N(C)C | 73.8 |
| C-H | CO[CH]C=CC(=O)CN(C)C + [H] | 75.6 |
| C-H | COCC=CC(=O)[CH]N(C)C + [H] | 78.5 |
| C-N | C[N]CC(=O)C=CCOC + [CH3] | 79.7 |
| C-O | [CH3] + CN(C)CC(=O)C=CC[O] | 83.5 |
| C-H | [CH2]N(C)CC(=O)C=CCOC + [H] | 92.8 |
| C-C | [CH]=CCOC + CN(C)C[C]=O | 95.0 |
| C-H | [CH2]OCC=CC(=O)CN(C)C + [H] | 96.0 |
| C-C | [CH2]OC + [CH]=CC(=O)CN(C)C | 97.4 |
| C-H | COC[C]=CC(=O)CN(C)C + [H] | 109.0 |
| C-H | COCC=[C]C(=O)CN(C)C + [H] | 109.6 |

**CCC12CCCCCNC1C(S(C)(=O)=O)CS2**

| bond | radicals formed | bond dissociation enthalpy (kcal/mol) |
| --- | --- | --- |
| C-S | CCC12CCCCCNC1[CH]CS2 + C[S](=O)=O | 69.0 |
| C-S | CCC12CCCCCNC1C([S](=O)=O)CS2 + [CH3] | 71.8 |
| C-C | [CH2]C + CS(=O)(=O)C1CS[C]2CCCCCNC21 | 78.1 |
| C-H | CCC12CCCCCN[C]1C(S(C)(=O)=O)CS2 + [H] | 87.4 |
| C-C | [CH3] + [CH2]C12CCCCCNC1C(S(C)(=O)=O)CS2 | 88.1 |
| C-H | CCC12CCCC[CH]NC1C(S(C)(=O)=O)CS2 + [H] | 90.4 |
| C-H | CCC12CCCCCNC1C(S(C)(=O)=O)[CH]S2 + [H] | 90.6 |
| N-H | CCC12CCCCC[N]C1C(S(C)(=O)=O)CS2 + [H] | 93.3 |
| C-H | CCC12CCCCCNC1[C](S(C)(=O)=O)CS2 + [H] | 94.8 |
| C-H | CCC12CC[CH]CCNC1C(S(C)(=O)=O)CS2 + [H] | 95.8 |
| C-H | CCC12[CH]CCCCNC1C(S(C)(=O)=O)CS2 + [H] | 95.9 |
| C-H | C[CH]C12CCCCCNC1C(S(C)(=O)=O)CS2 + [H] | 96.1 |
| C-H | CCC12C[CH]CCCNC1C(S(C)(=O)=O)CS2 + [H] | 96.6 |
| C-H | CCC12CCC[CH]CNC1C(S(C)(=O)=O)CS2 + [H] | 98.1 |
| C-H | [CH2]CC12CCCCCNC1C(S(C)(=O)=O)CS2 + [H] | 101.0 |
| C-H | [CH2]S(=O)(=O)C1CSC2(CC)CCCCCNC12 + [H] | 104.2 |

**CC(=O)NN1CC(S(C)(=O)=O)CC1=O**

| bond | radicals formed | bond dissociation enthalpy (kcal/mol) |
| --- | --- | --- |
| C-S | CC(=O)NN1C[CH]CC1=O + C[S](=O)=O | 70.7 |
| C-S | CC(=O)NN1CC([S](=O)=O)CC1=O + [CH3] | 72.8 |
| C-N | C[C]=O + CS(=O)(=O)C1CC(=O)N([NH])C1 | 76.7 |
| N-N | CC([NH])=O + CS(=O)(=O)C1C[N]C(=O)C1 | 83.4 |
| C-C | [CH3] + CS(=O)(=O)C1CC(=O)N(N[C]=O)C1 | 91.5 |
| C-H | CC(=O)NN1[CH]C(S(C)(=O)=O)CC1=O + [H] | 92.9 |
| N-H | CC(=O)[N]N1CC(S(C)(=O)=O)CC1=O + [H] | 93.5 |
| C-H | CC(=O)NN1CC(S(C)(=O)=O)[CH]C1=O + [H] | 94.6 |
| C-H | [CH2]C(=O)NN1CC(S(C)(=O)=O)CC1=O + [H] | 98.4 |
| C-H | CC(=O)NN1C[C](S(C)(=O)=O)CC1=O + [H] | 98.9 |
| C-H | [CH2]S(=O)(=O)C1CC(=O)N(NC(C)=O)C1 + [H] | 104.2 |

**CPCCl**

| bond | radicals formed | bond dissociation enthalpy (kcal/mol) |
| --- | --- | --- |
| C-P | C[PH] + [CH2]Cl | 70.1 |
| C-P | [CH3] + [PH]CCl | 75.0 |
| C-Cl | [CH2]PC + [Cl] | 79.2 |
| P-H | C[P]CCl + [H] | 81.2 |
| C-H | CP[CH]Cl + [H] | 94.8 |
| C-H | [CH2]PCCl + [H] | 99.0 |

**COP(=O)(OC)OC(C)CCC(C)C**

| bond | radicals formed | bond dissociation enthalpy (kcal/mol) |
| --- | --- | --- |
| C-C | [CH2]CC(C)OP(=O)(OC)OC + C[CH]C | 87.4 |
| C-C | C[CH]CCC(C)OP(=O)(OC)OC + [CH3] | 88.0 |
| C-O | [CH3] + COP([O])(=O)OC(C)CCC(C)C | 88.9 |
| C-C | C[CH]OP(=O)(OC)OC + [CH2]CC(C)C | 90.0 |
| C-C | [CH2]C(C)OP(=O)(OC)OC + [CH2]C(C)C | 90.4 |
| C-C | COP(=O)(OC)O[CH]CCC(C)C + [CH3] | 90.6 |
| C-O | COP([O])(=O)OC + C[CH]CCC(C)C | 94.1 |
| C-H | COP(=O)(OC)OC(C)CC[C](C)C + [H] | 96.2 |
| C-H | COP(=O)(OC)O[C](C)CCC(C)C + [H] | 97.9 |
| C-H | COP(=O)(OC)OC(C)C[CH]C(C)C + [H] | 98.5 |
| C-H | COP(=O)(OC)OC(C)[CH]CC(C)C + [H] | 99.5 |
| C-H | [CH2]OP(=O)(OC)OC(C)CCC(C)C + [H] | 99.9 |
| C-H | [CH2]C(C)CCC(C)OP(=O)(OC)OC + [H] | 101.0 |
| C-H | [CH2]C(CCC(C)C)OP(=O)(OC)OC + [H] | 102.5 |
| O-P | C[O] + CO[P](=O)OC(C)CCC(C)C | 112.1 |
| O-P | CO[P](=O)OC + CC(C)CCC(C)[O] | 114.6 |

**C=Cc1ccc(N(C)C)[nH]1**

| bond | radicals formed | bond dissociation enthalpy (kcal/mol) |
| --- | --- | --- |
| C-N | C=Cc1ccc([N]C)[nH]1 + [CH3] | 58.0 |
| N-H | C=CC1=CC=C(N(C)C)[N]1 + [H] | 73.8 |
| C-H | [CH2]N(C)c1ccc(C=C)[nH]1 + [H] | 90.6 |
| C-N | C=Cc1cc[c][nH]1 + C[N]C | 101.5 |
| C-H | C=[C]c1ccc(N(C)C)[nH]1 + [H] | 103.2 |
| C-H | [CH]=Cc1ccc(N(C)C)[nH]1 + [H] | 110.9 |
| C-H | C=Cc1[c]cc(N(C)C)[nH]1 + [H] | 119.0 |
| C-H | C=Cc1c[c]c(N(C)C)[nH]1 + [H] | 119.6 |
| C-C | [CH]=C + CN(C)c1cc[c][nH]1 | 125.2 |

**CC(C)C1CCN(C(C)C)C1**

| bond | radicals formed | bond dissociation enthalpy (kcal/mol) |
| --- | --- | --- |
| C-N | CC(C)C1CC[N]C1 + C[CH]C | 77.1 |
| C-C | C[CH]N1CCC(C(C)C)C1 + [CH3] | 81.8 |
| C-C | C[CH]C + CC(C)N1C[CH]CC1 | 85.3 |
| C-C | [CH3] + C[CH]C1CCN(C(C)C)C1 | 88.5 |
| C-H | CC(C)C1C[CH]N(C(C)C)C1 + [H] | 90.6 |
| C-H | CC(C)C1[CH]N(C(C)C)CC1 + [H] | 91.0 |
| C-H | C[C](C)N1CCC(C(C)C)C1 + [H] | 91.1 |
| C-H | CC(C)[C]1CCN(C(C)C)C1 + [H] | 96.0 |
| C-H | C[C](C)C1CCN(C(C)C)C1 + [H] | 97.2 |
| C-H | CC(C)C1[CH]CN(C(C)C)C1 + [H] | 97.5 |
| C-H | [CH2]C(C)C1CCN(C(C)C)C1 + [H] | 101.5 |
| C-H | [CH2]C(C)N1CCC(C(C)C)C1 + [H] | 101.8 |